# Acidities, calculated (gas phase, 298.15 K, from a machine-learned potential, ±0.5 kcal/mol)

## CSC1CCCC(C=O)C1

| ion formed | atom | deprotonation enthalpy (kcal/mol) |
| --- | --- | --- |
| CSC1CCC[C-](C=O)C1 | C | 358.0 |

## CSC1CCCC(CO)C1

| ion formed | atom | deprotonation enthalpy (kcal/mol) |
| --- | --- | --- |
| CSC1CCCC(C[O-])C1 | O | 369.7 |

## CSC1CCCC(OC(C)=O)C1

| ion formed | atom | deprotonation enthalpy (kcal/mol) |
| --- | --- | --- |
| [CH2-]C(=O)OC1CCCC(SC)C1 | C | 367.9 |

## CSC1CCCC(OS(=O)(=O)O)C1

| ion formed | atom | deprotonation enthalpy (kcal/mol) |
| --- | --- | --- |
| CSC1CCCC(OS(=O)(=O)[O-])C1 | O | 308.2 |

## FC(F)(F)C1CCCC(S)C1

| ion formed | atom | deprotonation enthalpy (kcal/mol) |
| --- | --- | --- |
| FC(F)(F)C1CCCC([S-])C1 | S | 345.1 |

## FC1CCCC(S)C1

| ion formed | atom | deprotonation enthalpy (kcal/mol) |
| --- | --- | --- |
| FC1CCCC([S-])C1 | S | 347.9 |

## N#CC1CCCC(C#N)C1

| ion formed | atom | deprotonation enthalpy (kcal/mol) |
| --- | --- | --- |
| N#C[C-]1CCCC(C#N)C1 | C | 363.4 |